One bond to hydrogen stretched or pressed: computed positions (Å) and forces (meV/Å, ±9); atoms in the order of the SMILES, hydrogens last

molecule,bond,relaxed length (Å),length (Å),"force on H, away from its neighbour (meV/Å)",energy above the relaxed shape (meV)
C=C[C@@H](CO)OC/C=C\c1ccc(N)cc1,C4–H22,1.095,1.423,-4216,947
CCCCCN=[N+]=[N-],C2–H12,1.093,1.421,-4304,961
C=C(C)N[C@@H](C(=O)O)S(C)(=O)=O,C10–H23,1.087,1.413,-4710,1030

**C=C[C@@H](CO)OC/C=C\c1ccc(N)cc1**

C1: at (0.743, 0.241, -2.650); force (6, -8, 52)
C2: at (-0.471, 0.293, -3.191); force (-36, 41, -52)
C3: at (-1.746, -0.074, -2.489); force (323, -384, 149)
C4: at (-2.280, -1.404, -2.998); force (1872, -2439, 896)
O5: at (-3.517, -1.720, -2.400); force (553, -20, -298)
O6: at (-1.615, -0.240, -1.089); force (-32, 41, 19)
C7: at (-1.520, 0.982, -0.353); force (-19, 31, -27)
C8: at (-2.047, 0.775, 1.030); force (-17, 0, -12)
C9: at (-1.306, 0.506, 2.113); force (18, -17, 45)
C10: at (0.144, 0.269, 2.154); force (-14, 10, -10)
C11: at (0.806, -0.466, 1.167); force (-26, -8, -11)
C12: at (2.176, -0.674, 1.226); force (12, 11, 38)
C13: at (2.930, -0.155, 2.281); force (-8, -6, -37)
N14: at (4.299, -0.411, 2.372); force (-8, 10, 11)
C15: at (2.271, 0.558, 3.285); force (20, 0, 30)
C16: at (0.902, 0.755, 3.223); force (-13, 4, -8)
H17: at (0.888, -0.053, -1.620); force (-5, -1, -26)
H18: at (1.619, 0.498, -3.227); force (5, 4, -5)
H19: at (-0.587, 0.596, -4.226); force (0, -4, 12)
H20: at (-2.503, 0.696, -2.686); force (-53, -46, -33)
H21: at (-2.442, -1.354, -4.073); force (163, -258, 41)
H22: at (-1.303, -2.405, -2.735); force (-2822, 3023, -826)
H23: at (-3.383, -1.627, -1.453); force (32, 29, 75)
H24: at (-0.484, 1.326, -0.327); force (2, -2, -2)
H25: at (-2.119, 1.745, -0.861); force (14, -5, 17)
H26: at (-3.118, 0.881, 1.157); force (6, 4, 1)
H27: at (-1.815, 0.461, 3.071); force (7, 4, -18)
H28: at (0.232, -0.904, 0.361); force (9, 5, 6)
H29: at (2.666, -1.262, 0.459); force (12, -9, -15)
H30: at (4.811, 0.264, 2.915); force (-1, -9, -6)
H31: at (4.747, -0.591, 1.490); force (6, -2, -4)
H32: at (2.837, 0.948, 4.122); force (-4, -1, -10)
H33: at (0.410, 1.309, 4.012); force (-1, 3, 7)

**CCCCCN=[N+]=[N-]**

C1: at (-0.193, -1.166, 2.606); force (-110, -288, -198)
C2: at (-0.827, -0.706, 1.302); force (-836, -2668, -1759)
C3: at (0.117, 0.142, 0.462); force (-142, -357, -223)
C4: at (-0.528, 0.629, -0.828); force (0, 13, -30)
C5: at (0.397, 1.481, -1.681); force (18, 33, 14)
N6: at (1.598, 0.750, -2.143); force (-5, 40, 36)
N7: at (1.344, -0.217, -2.861); force (0, -50, -28)
N8: at (1.228, -1.130, -3.529); force (-2, 10, 2)
H9: at (0.102, -0.311, 3.216); force (-23, 65, -47)
H10: at (0.699, -1.762, 2.417); force (-2, 12, 8)
H11: at (-0.884, -1.771, 3.192); force (18, 11, 1)
H12: at (-1.237, -1.836, 0.545); force (1203, 3447, 2280)
H13: at (-1.734, -0.134, 1.515); force (-84, -267, -172)
H14: at (0.447, 1.007, 1.045); force (-50, -1, 81)
H15: at (1.015, -0.433, 0.228); force (2, 19, 9)
H16: at (-0.876, -0.227, -1.416); force (10, -1, 34)
H17: at (-1.416, 1.222, -0.596); force (1, 1, 0)
H18: at (0.786, 2.317, -1.105); force (2, -4, -16)
H19: at (-0.134, 1.886, -2.546); force (-1, -12, 7)

**C=C(C)N[C@@H](C(=O)O)S(C)(=O)=O**

C1: at (1.157, 0.498, -2.130); force (15, -21, 26)
C2: at (1.615, -0.062, -1.006); force (-23, 27, -27)
C3: at (3.054, -0.397, -0.773); force (39, 9, -20)
N4: at (0.780, -0.451, 0.064); force (-5, -18, -14)
C5: at (-0.547, 0.100, 0.100); force (6, -11, 20)
C6: at (-1.542, -0.674, -0.765); force (16, 6, 11)
O7: at (-2.595, -0.195, -1.089); force (-16, -56, -77)
O8: at (-1.158, -1.898, -1.098); force (-21, 15, -11)
S9: at (-1.111, 0.007, 1.824); force (-262, -111, -190)
C10: at (-2.465, 1.127, 1.856); force (-2630, -1148, -2736)
O11: at (-0.030, 0.534, 2.609); force (-17, 47, 14)
O12: at (-1.590, -1.319, 2.070); force (58, 19, 18)
H13: at (1.845, 0.721, -2.929); force (13, 2, -6)
H14: at (0.115, 0.722, -2.298); force (-17, 7, -2)
H15: at (3.435, 0.125, 0.106); force (-8, -2, -7)
H16: at (3.655, -0.112, -1.632); force (-15, -2, 24)
H17: at (3.175, -1.466, -0.600); force (-2, -11, 4)
H18: at (1.244, -0.375, 0.961); force (7, 4, 6)
H19: at (-0.592, 1.155, -0.188); force (-4, 11, -6)
H20: at (-0.276, -2.033, -0.713); force (11, -2, 9)
H21: at (-2.096, 2.133, 1.681); force (-129, 4, -181)
H22: at (-2.890, 1.039, 2.853); force (-169, -77, -106)
H23: at (-3.394, 0.730, 0.868); force (3152, 1309, 3247)